Isomers (calculated, gas phase, 298.15 K):

C10H17NO3 (±0.2 kcal/mol):

isomer	relative enthalpy (kcal/mol)
CO/C(COC(C)=O)=N/CC1CCC1	0.0
CO/C(COC(C)=O)=N\CC1CCC1	3.2

C14H10N4O3S (±0.9 kcal/mol):

isomer	relative enthalpy (kcal/mol)
COC(=O)c1ccncc1C(=O)Nc1cccc2nnsc12	0.0
O=S(=O)(Nc1noc2ccccc12)c1ccc2[nH]cnc2c1	18.2

C7H7NO3S (±0.5 kcal/mol):

isomer	relative enthalpy (kcal/mol)
COC(=O)c1cscc1C(N)=O	0.0
NS(=O)(=O)c1ccc(C=O)cc1	24.3
CS(=O)(=O)c1cccc(C=O)n1	33.9
CS(=O)(=O)c1cncc(C=O)c1	36.1
CS(=O)(=O)C(=O)c1ccccn1	37.0
O=C(O)/C(Cc1cccs1)=N/O	44.1
O=N[C@H](Cc1cccs1)C(=O)O	62.6
O=[N+]([O-])COc1cccc(S)c1	88.2